Electron affinities of radicals (computed, isolated molecules, 298.15 K, from a machine-learned potential, ±0.019 eV)

radical: anion, electron affinity (eV)
- C=C=CCB([O])O: C=C=CCB([O-])O, 3.188